# Calculated reaction enthalpies from bond strengths (isolated molecules, 298.15 K, bond dissociation enthalpies in kcal/mol, ±0.6 kcal/mol)

O=[N+]([O-])c1ccc([N+](=O)[O-])nc1 + hydrogen fluoride (F) → O=[N+]([O-])c1ccc([N+](=O)[O-])c(F)n1 + hydrogen ([H][H]); broken C-H in O=[N+]([O-])c1ccc([N+](=O)[O-])nc1 111.1, F-H in hydrogen fluoride (F) 136.3; formed C-F in O=[N+]([O-])c1ccc([N+](=O)[O-])c(F)n1 122.3, H-H in hydrogen ([H][H]) 104.1; ΔH 247.4 - 226.4 = 21.0 kcal/mol